Computed bond dissociation enthalpies (gas phase, 298.15 K, ±2 kJ/mol)

**NC1(CCO)CCC1**

| bond | radicals formed | bond dissociation enthalpy (kJ/mol) |
| --- | --- | --- |
| C-N | [NH2] (amino radical) + OCC[C]1CCC1 | 374 |
| C-C | N[C]1CCC1 + [CH2]CO | 363 |
| C-C | [CH2]C1(N)CCC1 + [CH2]O | 370 |
| C-O | [CH2]CC1(N)CCC1 + [OH] (hydroxyl radical) | 400 |
| N-H | [NH]C1(CCO)CCC1 + [H] (hydrogen atom) | 418 |
| C-H | NC1([CH]CO)CCC1 + [H] (hydrogen atom) | 418 |
| C-H | NC1(C[CH]O)CCC1 + [H] (hydrogen atom) | 388 |
| O-H | NC1(CC[O])CCC1 + [H] (hydrogen atom) | 446 |
| C-H | NC1(CCO)[CH]CC1 + [H] (hydrogen atom) | 417 |
| C-H | NC1(CCO)C[CH]C1 + [H] (hydrogen atom) | 415 |

**NC1(CNc2cccc(CCO)c2)OCCS1**

| bond | radicals formed | bond dissociation enthalpy (kJ/mol) |
| --- | --- | --- |
| C-N | [NH2] (amino radical) + OCCc1cccc(NC[C]2OCCS2)c1 | 354 |
| C-C | N[C]1OCCS1 + [CH2]Nc1cccc(CCO)c1 | 323 |
| C-N | [CH2]C1(N)OCCS1 + [NH]c1cccc(CCO)c1 | 313 |
| C-N | [NH]CC1(N)OCCS1 + OCCc1c[c]ccc1 | 425 |
| C-C | NC1(CNc2c[c]ccc2)OCCS1 + [CH2]CO | 436 |
| C-C | [CH2]c1cccc(NCC2(N)OCCS2)c1 + [CH2]O | 319 |
| C-O | [CH2]Cc1cccc(NCC2(N)OCCS2)c1 + [OH] (hydroxyl radical) | 402 |
| N-H | [NH]C1(CNc2cccc(CCO)c2)OCCS1 + [H] (hydrogen atom) | 417 |
| C-H | NC1([CH]Nc2cccc(CCO)c2)OCCS1 + [H] (hydrogen atom) | 372 |
| N-H | NC1(C[N]c2cccc(CCO)c2)OCCS1 + [H] (hydrogen atom) | 372 |
| C-H | NC1(CNc2[c]ccc(CCO)c2)OCCS1 + [H] (hydrogen atom) | 471 |
| C-H | NC1(CNc2c[c]cc(CCO)c2)OCCS1 + [H] (hydrogen atom) | 470 |
| C-H | NC1(CNc2cc[c]c(CCO)c2)OCCS1 + [H] (hydrogen atom) | 475 |
| C-H | NC1(CNc2cccc([CH]CO)c2)OCCS1 + [H] (hydrogen atom) | 383 |
| C-H | NC1(CNc2cccc(C[CH]O)c2)OCCS1 + [H] (hydrogen atom) | 399 |
| O-H | NC1(CNc2cccc(CC[O])c2)OCCS1 + [H] (hydrogen atom) | 445 |
| C-H | NC1(CNc2[c]c(CCO)ccc2)OCCS1 + [H] (hydrogen atom) | 474 |
| C-H | NC1(CNc2cccc(CCO)c2)O[CH]CS1 + [H] (hydrogen atom) | 399 |
| C-H | NC1(CNc2cccc(CCO)c2)OC[CH]S1 + [H] (hydrogen atom) | 392 |